## Electron affinities of radicals, calculated (gas phase, 298.15 K, ±0.03 eV)

| radical | anion | electron affinity (eV) |
| --- | --- | --- |
| CS(=O)[C]1CCC(C(F)F)CC1 | CS(=O)[C-]1CCC(C(F)F)CC1 | 1.640 |
| [CH2]C(=O)Nc1ccc2cc(O)oc2c1 | [CH2-]C(=O)Nc1ccc2cc(O)oc2c1 | 1.936 |
| [CH2]S(=O)C1CCC(C(F)F)CC1 | [CH2-]S(=O)C1CCC(C(F)F)CC1 | 1.971 |
| [CH2]C(=O)Nc1cccc(OCCl)c1 | [CH2-]C(=O)Nc1cccc(OCCl)c1 | 2.057 |
| CC(=O)c1cccc(NC(=O)[CH]S)c1 | CC(=O)c1cccc(NC(=O)[CH-]S)c1 | 2.226 |
| [CH2]C(=O)c1cccc(NC(=O)CS)c1 | [CH2-]C(=O)c1cccc(NC(=O)CS)c1 | 2.243 |
| CC(=O)Nc1ccc2cc([O])oc2c1 | CC(=O)Nc1ccc2cc([O-])oc2c1 | 2.509 |
| CC(=O)[N]c1ccc2cc(O)oc2c1 | CC(=O)[N-]c1ccc2cc(O)oc2c1 | 2.590 |
| [CH2]C(=O)OCOS(=O)(=O)OC | [CH2-]C(=O)OCOS(=O)(=O)OC | 2.661 |
| CC(=O)[N]c1cccc(OCCl)c1 | CC(=O)[N-]c1cccc(OCCl)c1 | 2.828 |
| CC(=O)c1cccc(NC(=O)C[S])c1 | CC(=O)c1cccc(NC(=O)C[S-])c1 | 3.050 |
| CC(=O)c1cccc([N]C(=O)CS)c1 | CC(=O)c1cccc([N-]C(=O)CS)c1 | 3.264 |
| [C]#Cc1ccc2cccc([N+](=O)[O-])c2c1 | [C-]#Cc1ccc2cccc([N+](=O)[O-])c2c1 | 3.572 |